# Bond dissociation enthalpies, calculated (isolated molecules, 298.15 K, machine-learned potential, ±1.9 kJ/mol)

## Cc1ccc(F)nc1

| bond | radicals formed | bond dissociation enthalpy (kJ/mol) |
| --- | --- | --- |
| C-F | Cc1cc[c]nc1 + fluorine atom ([F]) | 529 |
| C-H | Cc1c[c]c(F)nc1 + hydrogen atom ([H]) | 481 |
| C-H | Cc1[c]cc(F)nc1 + hydrogen atom ([H]) | 471 |
| C-H | Cc1[c]nc(F)cc1 + hydrogen atom ([H]) | 454 |
| C-C | methyl radical ([CH3]) + Fc1cc[c]cn1 | 441 |
| C-H | [CH2]c1ccc(F)nc1 + hydrogen atom ([H]) | 378 |

## Cc1ccc(S(C)(=O)=O)nc1

| bond | radicals formed | bond dissociation enthalpy (kJ/mol) |
| --- | --- | --- |
| C-H | Cc1c[c]c(S(C)(=O)=O)nc1 + hydrogen atom ([H]) | 484 |
| C-H | Cc1[c]cc(S(C)(=O)=O)nc1 + hydrogen atom ([H]) | 470 |
| C-H | Cc1[c]nc(S(C)(=O)=O)cc1 + hydrogen atom ([H]) | 452 |
| C-C | methyl radical ([CH3]) + CS(=O)(=O)c1cc[c]cn1 | 440 |
| C-H | [CH2]S(=O)(=O)c1ccc(C)cn1 + hydrogen atom ([H]) | 438 |
| C-H | [CH2]c1ccc(S(C)(=O)=O)nc1 + hydrogen atom ([H]) | 377 |
| C-S | Cc1cc[c]nc1 + C[S](=O)=O | 323 |
| C-S | Cc1ccc([S](=O)=O)nc1 + methyl radical ([CH3]) | 305 |

## Cc1ccc(S)nc1

| bond | radicals formed | bond dissociation enthalpy (kJ/mol) |
| --- | --- | --- |
| C-H | Cc1c[c]c(S)nc1 + hydrogen atom ([H]) | 474 |
| C-H | Cc1[c]cc(S)nc1 + hydrogen atom ([H]) | 468 |
| C-H | Cc1[c]nc(S)cc1 + hydrogen atom ([H]) | 450 |
| C-C | methyl radical ([CH3]) + Sc1cc[c]cn1 | 438 |
| C-H | [CH2]c1ccc(S)nc1 + hydrogen atom ([H]) | 374 |
| S-H | Cc1ccc([S])nc1 + hydrogen atom ([H]) | 357 |
| C-S | Cc1cc[c]nc1 + sulfanyl radical ([SH]) | 356 |